Conformers (computed, isolated molecules, atoms numbered as in the SMILES, hydrogens last, ±0.1 kcal/mol)

CSC[C@@H](O)[C@@H](O)[C@H]1CO1

conformer: shape | relative energy (kcal/mol)
1: C1-S2-C3-C4 72°; S2-C3-C4-O5 55°; C3-C4-O5-H17 -43°; C3-C4-C6-O7 58°; C4-C6-O7-H19 86°; hydrogen bond O7-H···O10 2.10 Å | 0.00
2: C1-S2-C3-C4 72°; S2-C3-C4-O5 56°; C3-C4-O5-H17 -43°; C3-C4-C6-O7 60°; C4-C6-O7-H19 173° | 1.06
3: C1-S2-C3-C4 -174°; S2-C3-C4-O5 178°; C3-C4-O5-H17 71°; C3-C4-C6-O7 -173°; C4-C6-O7-H19 29°; hydrogen bond O5-H···O10 2.03 Å; hydrogen bond O7-H···O5 2.09 Å | 1.47
4: C1-S2-C3-C4 -94°; S2-C3-C4-O5 -56°; C3-C4-O5-H17 49°; C3-C4-C6-O7 53°; C4-C6-O7-H19 169° | 1.83
5: C1-S2-C3-C4 -173°; S2-C3-C4-O5 177°; C3-C4-O5-H17 172°; C3-C4-C6-O7 -176°; C4-C6-O7-H19 173°; hydrogen bond O5-H···O7 2.21 Å | 2.18

C=C[C@@H](OC/C=C/N(C)C)[Si](C)(C)C

1: C1-C2-C3-O4 -13°; C2-C3-O4-C5 -81°; C3-O4-C5-C6 -74°; O4-C5-C6-C7 112°; C6-C7-N8-C9 -146° | 0.00
2: C1-C2-C3-O4 138°; C2-C3-O4-C5 -67°; C3-O4-C5-C6 -67°; O4-C5-C6-C7 110°; C6-C7-N8-C9 -9° | 0.19
3: C1-C2-C3-O4 -16°; C2-C3-O4-C5 -79°; C3-O4-C5-C6 176°; O4-C5-C6-C7 -116°; C6-C7-N8-C9 -9° | 0.88
4: C1-C2-C3-O4 -16°; C2-C3-O4-C5 -80°; C3-O4-C5-C6 172°; O4-C5-C6-C7 113°; C6-C7-N8-C9 9° | 1.01
5: C1-C2-C3-O4 -14°; C2-C3-O4-C5 -79°; C3-O4-C5-C6 169°; O4-C5-C6-C7 -10°; C6-C7-N8-C9 -145° | 1.66